# Calculated bonds broken and formed (gas phase, 298.15 K, bond dissociation enthalpies in kcal/mol, ±0.6 kcal/mol)

O=C1OCC1Cc1ccccc1 + Br → O=C1OCC1Br + Cc1ccccc1
Broken: C-C in O=C1OCC1Cc1ccccc1 78.4, Br-H in Br 87.2
Formed: C-Br in O=C1OCC1Br 66.0, C-H in Cc1ccccc1 89.5
ΔH = 165.6 - 155.5 = 10.1 kcal/mol